## Conformers of C1CC[C@H]2[C@H](C1)CCC[C@@H]2O[C@@H]1CSCS1, calculated (isolated molecules, atoms numbered as in the SMILES, hydrogens last, ±0.4 kJ/mol)

conformer	shape	energy above the lowest (kJ/mol)
1	C9-C10-O11-C12 77°; C10-O11-C12-C13 -173°; C10 on C4 equatorial; C7 on C5 equatorial; C3 on C4 equatorial; C6 on C5 equatorial; O11 on C10 equatorial	0.0
2	C9-C10-O11-C12 81°; C10-O11-C12-C13 -177°; C10 on C4 equatorial; C7 on C5 equatorial; C3 on C4 equatorial; C6 on C5 equatorial; O11 on C10 equatorial	2.9
3	C9-C10-O11-C12 82°; C10-O11-C12-C13 -169°; C10 on C4 equatorial; C7 on C5 equatorial; C3 on C4 equatorial; C6 on C5 equatorial; O11 on C10 equatorial	9.1
4	C9-C10-O11-C12 83°; C10-O11-C12-C13 -169°; C10 on C4 equatorial; C7 on C5 equatorial; C3 on C4 equatorial; C6 on C5 equatorial; O11 on C10 equatorial	9.3